**Electron affinities of radicals (calculated, isolated molecules, 298.15 K, ±0.02 eV)**

radical	anion	electron affinity (eV)
[O]c1c[nH]cn1	[O-]c1c[nH]cn1	1.612
OC1=C[N]C=N1	Oc1c[n-]cn1	2.252
[O]c1nc(C(F)(F)F)c[nH]1	[O-]c1nc(C(F)(F)F)c[nH]1	2.705
OC1=NC(C(F)(F)F)=C[N]1	Oc1nc(C(F)(F)F)c[n-]1	3.083